## Computed deprotonation enthalpies (isolated molecules, 298.15 K, machine-learned potential, ±0.5 kcal/mol)

### COc1ccc(C(C)C#N)cc1

ion formed: atom, deprotonation enthalpy (kcal/mol)
COc1ccc([C-](C)C#N)cc1: C, 355.7

### C#CC(C)CCN

[C-]#CC(C)CCN: C, 375.3
C#CC(C)CC[NH-]: N, 391.0

### NC=COCCCO

[NH-]C=COCCCO: N, 369.0
NC=COCCC[O-]: O, 372.6